Conformers, calculated (gas phase, atoms numbered as in the SMILES, hydrogens last, ±0.004 eV)

**CC(C)N1[C@H](O)[C@H](Cl)C[C@@]2(N(C)C)[C@@H]([Si](C)(C)C)NCN[C@H]12**

{"conformer": "1", "shape": "C1-C2-N4-C5 -60°; N4-C5-O6-H31 -52°; C9-C10-N11-C12 -159°; C10-C14-Si15-C16 88°; hydrogen bond O6-H···N11 1.84 Å", "relative_energy_ev": 0.000}
{"conformer": "2", "shape": "C1-C2-N4-C5 -64°; N4-C5-O6-H31 -51°; C9-C10-N11-C12 75°; C10-C14-Si15-C16 157°; hydrogen bond O6-H···N11 1.86 Å", "relative_energy_ev": 0.117}
{"conformer": "3", "shape": "C1-C2-N4-C5 -61°; N4-C5-O6-H31 -52°; C9-C10-N11-C12 -159°; C10-C14-Si15-C16 -44°; hydrogen bond O6-H···N11 1.85 Å", "relative_energy_ev": 0.142}
{"conformer": "4", "shape": "C1-C2-N4-C5 -16°; N4-C5-O6-H31 -54°; C9-C10-N11-C12 75°; C10-C14-Si15-C16 -90°; hydrogen bond O6-H···N11 1.81 Å", "relative_energy_ev": 0.255}

**CC(C)N1[C@@H](O)[C@H](Cl)C[C@]2(N(C)C)[C@@H]([Si](C)(C)C)NCN[C@H]12**

{"conformer": "1", "shape": "C1-C2-N4-C5 36°; N4-C5-O6-H31 179°; C9-C10-N11-C12 96°; C10-C14-Si15-C16 40°; C2 on N4 equatorial; O6 on C5 equatorial; Cl8 on C7 equatorial; N11 on C10 axial; C14 on C10 equatorial; N21 on C22 axial; C9 on C10 axial; N11 on C10 equatorial; Si15 on C14 axial; N4 on C22 equatorial", "relative_energy_ev": 0.000}
{"conformer": "2", "shape": "C1-C2-N4-C5 35°; N4-C5-O6-H31 54°; C9-C10-N11-C12 96°; C10-C14-Si15-C16 158°; C2 on N4 equatorial; O6 on C5 equatorial; Cl8 on C7 equatorial; N11 on C10 axial; C14 on C10 equatorial; N21 on C22 axial; C9 on C10 axial; N11 on C10 equatorial; Si15 on C14 axial; N4 on C22 equatorial", "relative_energy_ev": 0.045}
{"conformer": "3", "shape": "C1-C2-N4-C5 51°; N4-C5-O6-H31 57°; C9-C10-N11-C12 -39°; C10-C14-Si15-C16 39°; C2 on N4 equatorial; O6 on C5 equatorial; Cl8 on C7 equatorial; N11 on C10 axial; C14 on C10 equatorial; N21 on C22 axial; C9 on C10 axial; N11 on C10 equatorial; Si15 on C14 axial; N4 on C22 equatorial", "relative_energy_ev": 0.048}

**CC(C)N1[C@@H](O)[C@H](Cl)C[C@@]2(N(C)C)[C@@H]([Si](C)(C)C)NCN[C@H]12**

{"conformer": "1", "shape": "C1-C2-N4-C5 63°; N4-C5-O6-H31 -59°; C9-C10-N11-C12 41°; C10-C14-Si15-C16 -81°; C2 on N4 equatorial; O6 on C5 axial; Cl8 on C7 axial; N11 on C10 axial; C14 on C10 equatorial; N21 on C22 equatorial; C9 on C10 equatorial; N11 on C10 axial; Si15 on C14 axial; N4 on C22 equatorial", "relative_energy_ev": 0.000}
{"conformer": "2", "shape": "C1-C2-N4-C5 -91°; N4-C5-O6-H31 -172°; C9-C10-N11-C12 -44°; C10-C14-Si15-C16 -67°; hydrogen bond N21-H···N11 2.18 Å", "relative_energy_ev": 0.154}
{"conformer": "3", "shape": "C1-C2-N4-C5 79°; N4-C5-O6-H31 -172°; C9-C10-N11-C12 -147°; C10-C14-Si15-C16 164°", "relative_energy_ev": 0.197}
{"conformer": "4", "shape": "C1-C2-N4-C5 -67°; N4-C5-O6-H31 -169°; C9-C10-N11-C12 -144°; C10-C14-Si15-C16 -77°", "relative_energy_ev": 0.203}
{"conformer": "5", "shape": "C1-C2-N4-C5 -36°; N4-C5-O6-H31 -45°; C9-C10-N11-C12 -178°; C10-C14-Si15-C16 -69°; C2 on N4 axial; O6 on C5 axial; Cl8 on C7 axial; N11 on C10 axial; C14 on C10 equatorial; N21 on C22 equatorial; C9 on C10 equatorial; N11 on C10 axial; Si15 on C14 axial; N4 on C22 equatorial", "relative_energy_ev": 0.206}

**CC(C)N1C[C@H](C[P@](C)CC=O)CC[C@]1(N)/C=C/c1ncc[nH]1**

{"conformer": "1", "shape": "C1-C2-N4-C5 -42°; C5-C6-C7-P8 -176°; C6-C7-P8-C9 -70°; C7-P8-C10-C11 -77°; P8-C10-C11-O12 106°; C2 on N4 equatorial; C7 on C6 axial; N16 on C15 axial; C17 on C15 equatorial", "relative_energy_ev": 0.000}
{"conformer": "2", "shape": "C1-C2-N4-C5 38°; C5-C6-C7-P8 62°; C6-C7-P8-C9 173°; C7-P8-C10-C11 -89°; P8-C10-C11-O12 117°; C2 on N4 equatorial; C7 on C6 equatorial; N16 on C15 equatorial; C17 on C15 axial", "relative_energy_ev": 0.020}
{"conformer": "3", "shape": "C1-C2-N4-C5 -39°; C5-C6-C7-P8 58°; C6-C7-P8-C9 170°; C7-P8-C10-C11 -91°; P8-C10-C11-O12 113°; C2 on N4 equatorial; C7 on C6 axial; N16 on C15 axial; C17 on C15 equatorial", "relative_energy_ev": 0.031}
{"conformer": "4", "shape": "C1-C2-N4-C5 -49°; C5-C6-C7-P8 73°; C6-C7-P8-C9 -172°; C7-P8-C10-C11 -75°; P8-C10-C11-O12 111°; C2 on N4 axial; C7 on C6 equatorial; N16 on C15 equatorial; C17 on C15 axial", "relative_energy_ev": 0.084}
{"conformer": "5", "shape": "C1-C2-N4-C5 37°; C5-C6-C7-P8 177°; C6-C7-P8-C9 -163°; C7-P8-C10-C11 174°; P8-C10-C11-O12 -9°; C2 on N4 equatorial; C7 on C6 equatorial; N16 on C15 equatorial; C17 on C15 axial", "relative_energy_ev": 0.111}